## Geometry, calculated (gas phase, Å, at the energy minimum)

20
C6H9NO3S
C 1.241 0.766 -1.476
H -1.339 -2.037 2.170
H -2.295 1.986 -1.705
H 1.374 2.856 -1.104
C 0.617 -1.127 0.701
H -0.252 -3.188 2.999
H -2.830 1.455 -0.101
C -0.461 -2.670 2.072
H 2.653 -0.507 1.280
O 1.173 0.090 -2.471
C 0.597 2.128 -1.336
N 2.120 0.461 -0.417
H 0.135 2.385 -2.287
S -0.616 2.249 -0.007
H -0.614 -3.374 1.259
C 1.888 -0.342 0.529
O -0.321 -1.106 -0.048
C -2.007 1.435 -0.812
H -1.763 0.406 -1.055
O 0.697 -1.865 1.811

Structure: COC(=O)/C=N\C(=O)CSC